Relaxed molecules, computed positions (Å). Atoms in the order of the SMILES, hydrogens last

C=C[C@H]1N[C@@H]1c1ccco1

atom x y z
C1 1.990 2.980 0.336
C2 0.829 2.538 -0.145
C3 0.154 1.326 0.347
N4 -1.320 1.321 0.263
C5 -0.548 0.412 -0.597
C6 -0.567 -1.031 -0.351
C7 -0.593 -2.107 -1.177
C8 -0.601 -3.264 -0.331
C9 -0.586 -2.800 0.939
O10 -0.566 -1.437 0.951
H11 2.460 3.867 -0.059
H12 2.496 2.462 1.141
H13 0.322 3.068 -0.943
H14 0.598 0.848 1.211
H15 -1.688 0.787 1.044
H16 -0.564 0.676 -1.647
H17 -0.606 -2.077 -2.252
H18 -0.619 -4.296 -0.632
H19 -0.590 -3.277 1.902

O=C(O)C[C@H]1C[C@H]1C(=O)O

atom x y z
O1 -2.090 0.142 0.891
C2 -1.249 0.942 1.206
O3 -1.305 1.639 2.359
C4 -0.019 1.291 0.416
C5 -0.010 0.668 -0.950
C6 1.269 0.217 -1.564
C7 0.248 -0.815 -1.146
C8 0.547 -1.650 0.032
O9 1.253 -1.338 0.961
O10 -0.071 -2.842 -0.034
H11 -2.102 1.342 2.816
H12 0.044 2.377 0.342
H13 0.837 0.962 1.003
H14 -0.761 1.052 -1.627
H15 1.423 0.356 -2.623
H16 2.153 0.271 -0.944
H17 -0.331 -1.302 -1.912
H18 0.163 -3.311 0.776

CC(C)(C)C1CC1

atom x y z
C1 -0.091 0.399 -1.840
C2 0.211 0.417 -0.342
C3 1.625 0.950 -0.114
C4 -0.785 1.340 0.353
C5 0.155 -1.014 0.169
C6 -1.122 -1.695 0.567
C7 -0.084 -1.362 1.609
H8 -0.026 1.404 -2.261
H9 -1.095 0.015 -2.027
H10 0.618 -0.237 -2.372
H11 1.723 1.966 -0.499
H12 2.361 0.324 -0.618
H13 1.863 0.962 0.950
H14 -0.702 2.343 -0.066
H15 -1.813 1.010 0.209
H16 -0.592 1.414 1.423
H17 0.867 -1.657 -0.336
H18 -1.253 -2.730 0.290
H19 -2.031 -1.113 0.574
H20 0.487 -2.172 2.037
H21 -0.317 -0.562 2.296

Oc1c[nH]c2ccccc12

atom x y z
O1 -0.272 2.203 2.068
C2 -0.050 1.635 0.848
C3 0.259 2.331 -0.283
N4 0.415 1.430 -1.326
C5 0.208 0.159 -0.864
C6 0.256 -1.066 -1.530
C7 -0.005 -2.206 -0.793
C8 -0.310 -2.139 0.579
C9 -0.354 -0.926 1.239
C10 -0.092 0.245 0.515
H11 -0.509 1.510 2.686
H12 0.377 3.389 -0.429
H13 0.662 1.674 -2.264
H14 0.489 -1.123 -2.584
H15 0.023 -3.170 -1.282
H16 -0.511 -3.053 1.121
H17 -0.587 -0.891 2.295